Relaxed molecules: calculated positions (nm); atoms in the order of the SMILES, hydrogens last

CN(C)/C=C(/C(F)F)C1CC1

Bonds of each atom but hydrogen, with their lengths:
C1: N2 0.1453, H12 0.1088, H13 0.1098, H14 0.1087
N2: C1 0.1453, C3 0.1454, C4 0.1387
C3: N2 0.1454, H15 0.1097, H16 0.1082, H17 0.1090
C4: N2 0.1387, C5 0.1346, H18 0.1083
C5: C4 0.1346, C6 0.1492, C9 0.1485
C6: C5 0.1492, F7 0.1372, F8 0.1359, H19 0.1090
F7: C6 0.1372
F8: C6 0.1359
C9: C5 0.1485, C10 0.1513, C11 0.1502, H20 0.1082
C10: C9 0.1513, C11 0.1500, H21 0.1079, H22 0.1079
C11: C9 0.1502, C10 0.1500, H23 0.1079, H24 0.1080

Angles: C1–N2–C3 112°, C1–N2–C4 114°, C3–N2–C4 118°, N2–C4–C5 128°, C4–C5–C6 119°, C4–C5–C9 127°, C6–C5–C9 114°, C5–C6–F7 110°, C5–C6–F8 113°, F7–C6–F8 106°, C5–C9–C10 118°, C5–C9–C11 120°, C10–C9–C11 60°, C9–C10–C11 60°, C9–C11–C10 61°

{"atoms": ["C", "N", "C", "C", "C", "C", "F", "F", "C", "C", "C", "H", "H", "H", "H", "H", "H", "H", "H", "H", "H", "H", "H", "H"],
 "positions": [[0.2731, 0.094, -0.0675], [0.1306, 0.0674, -0.0583], [0.0657, 0.0788, -0.1879], [0.0982, -0.0415, 0.0213], [-0.0242, -0.0892, 0.0507], [-0.0357, -0.2128, 0.1335], [-0.0957, -0.3122, 0.0604], [0.0849, -0.2615, 0.1729], [-0.155, -0.0294, 0.0136], [-0.2414, 0.0254, 0.125], [-0.176, 0.1187, 0.0275], [0.2881, 0.1934, -0.1091], [0.3248, 0.0216, -0.1318], [0.3178, 0.0915, 0.0316], [0.1086, 0.0079, -0.2598], [-0.0405, 0.0597, -0.1794], [0.08, 0.1798, -0.2262], [0.183, -0.0905, 0.0675], [-0.0968, -0.1993, 0.2227], [-0.2095, -0.0785, -0.066], [-0.348, 0.0104, 0.118], [-0.2012, 0.0225, 0.2251], [-0.0916, 0.1765, 0.0619], [-0.2388, 0.1676, -0.0455]]}

COC(=O)/C(O)=C/C(=O)CCC#N

Bonds of each atom but hydrogen, with their lengths:
C1: O2 0.1435, H14 0.1086, H15 0.1083, H16 0.1086
O2: C1 0.1435, C3 0.1327
C3: O2 0.1327, O4 0.1205, C5 0.1503
O4: C3 0.1205
C5: C3 0.1503, O6 0.1322, C7 0.1356
O6: C5 0.1322, H17 0.0987
C7: C5 0.1356, C8 0.1448, H18 0.1078
C8: C7 0.1448, O9 0.1235, C10 0.1508
O9: C8 0.1235
C10: C8 0.1508, C11 0.1524, H19 0.1092, H20 0.1092
C11: C10 0.1524, C12 0.1462, H21 0.1088, H22 0.1089
C12: C11 0.1462, N13 0.1155
N13: C12 0.1155

Angles: C1–O2–C3 114°, O2–C3–O4 125°, O2–C3–C5 112°, O4–C3–C5 123°, C3–C5–O6 116°, C3–C5–C7 119°, O6–C5–C7 125°, C5–C7–C8 120°, C7–C8–O9 122°, C7–C8–C10 118°, O9–C8–C10 120°, C8–C10–C11 112°, C10–C11–C12 111°, C11–C12–N13 178°

{"atoms": ["C", "O", "C", "O", "C", "O", "C", "C", "O", "C", "C", "C", "N", "H", "H", "H", "H", "H", "H", "H", "H", "H"],
 "positions": [[-0.3477, -0.1211, -0.3134], [-0.2787, -0.1253, -0.1877], [-0.1713, -0.0476, -0.1819], [-0.1312, 0.0223, -0.2715], [-0.103, -0.0559, -0.0483], [-0.1582, -0.1376, 0.0398], [0.0082, 0.0183, -0.0257], [0.0753, 0.0114, 0.1024], [0.0343, -0.0609, 0.1937], [0.1986, 0.096, 0.1216], [0.2592, 0.0777, 0.2602], [0.3789, 0.1601, 0.2763], [0.4732, 0.2261, 0.2861], [-0.3821, -0.0201, -0.3337], [-0.4313, -0.189, -0.3025], [-0.2815, -0.1533, -0.3933], [-0.1021, -0.1313, 0.1208], [0.0449, 0.0816, -0.1048], [0.2707, 0.0701, 0.0438], [0.1717, 0.2004, 0.1042], [0.2853, -0.0266, 0.2768], [0.1869, 0.1046, 0.3371]]}

C#CCC(=O)O/N=C\C(F)(F)F

Bonds of each atom but hydrogen, with their lengths:
C1: C2 0.1202, H13 0.1061
C2: C1 0.1202, C3 0.1456
C3: C2 0.1456, C4 0.1514, H14 0.1091, H15 0.1090
C4: C3 0.1514, O5 0.1184, O6 0.1385
O5: C4 0.1184
O6: C4 0.1385, N7 0.1395
N7: O6 0.1395, C8 0.1272
C8: N7 0.1272, C9 0.1511, H16 0.1080
C9: C8 0.1511, F10 0.1336, F11 0.1331, F12 0.1330
F10: C9 0.1336
F11: C9 0.1331
F12: C9 0.1330

Angles: C1–C2–C3 180°, C2–C3–C4 113°, C3–C4–O5 128°, C3–C4–O6 106°, O5–C4–O6 125°, C4–O6–N7 112°, O6–N7–C8 111°, N7–C8–C9 127°, C8–C9–F10 109°, C8–C9–F11 112°, C8–C9–F12 112°, F10–C9–F11 108°, F10–C9–F12 108°, F11–C9–F12 108°

{"atoms": ["C", "C", "C", "C", "O", "O", "N", "C", "C", "F", "F", "F", "H", "H", "H", "H"],
 "positions": [[0.0703, 0.4221, -0.0842], [0.0366, 0.3146, -0.0424], [-0.0044, 0.1848, 0.0092], [0.0397, 0.0701, -0.0792], [0.0956, 0.0748, -0.1835], [0.0014, -0.0463, -0.0146], [0.0348, -0.1603, -0.0877], [0.0014, -0.2654, -0.0243], [-0.0648, -0.2716, 0.1114], [-0.0831, -0.3996, 0.1449], [0.0098, -0.2153, 0.2061], [-0.1839, -0.2123, 0.1118], [0.1004, 0.5167, -0.1217], [-0.1129, 0.1793, 0.0187], [0.0361, 0.1679, 0.109], [0.023, -0.3593, -0.0731]]}

CC(=O)OCC(=O)/N=C\S(C)(=O)=O

Bonds of each atom but hydrogen, with their lengths:
C1: C2 0.1496, H14 0.1089, H15 0.1087, H16 0.1083
C2: C1 0.1496, O3 0.1201, O4 0.1356
O3: C2 0.1201
O4: C2 0.1356, C5 0.1412
C5: O4 0.1412, C6 0.1513, H17 0.1088, H18 0.1089
C6: C5 0.1513, O7 0.1203, N8 0.1415
O7: C6 0.1203
N8: C6 0.1415, C9 0.1257
C9: N8 0.1257, S10 0.1811, H19 0.1087
S10: C9 0.1811, C11 0.1761, O12 0.1430, O13 0.1435
C11: S10 0.1761, H20 0.1088, H21 0.1087, H22 0.1088
O12: S10 0.1430
O13: S10 0.1435

Angles: C1–C2–O3 126°, C1–C2–O4 111°, O3–C2–O4 123°, C2–O4–C5 114°, O4–C5–C6 111°, C5–C6–O7 125°, C5–C6–N8 113°, O7–C6–N8 122°, C6–N8–C9 124°, N8–C9–S10 124°, C9–S10–C11 103°, C9–S10–O12 106°, C9–S10–O13 107°, C11–S10–O12 109°, C11–S10–O13 109°, O12–S10–O13 121°

{"atoms": ["C", "C", "O", "O", "C", "C", "O", "N", "C", "S", "C", "O", "O", "H", "H", "H", "H", "H", "H", "H", "H", "H"],
 "positions": [[0.0466, -0.4013, -0.0718], [0.1038, -0.2763, -0.0129], [0.1539, -0.265, 0.0957], [0.092, -0.1726, -0.0995], [0.1349, -0.0487, -0.0472], [0.0353, 0.0046, 0.0534], [-0.0709, -0.0458, 0.0788], [0.0835, 0.1161, 0.126], [0.0443, 0.234, 0.1068], [-0.0689, 0.2839, -0.0254], [-0.2277, 0.2449, 0.0399], [-0.0557, 0.4258, -0.0372], [-0.0427, 0.1972, -0.1367], [-0.0612, -0.3893, -0.0814], [0.0873, -0.4178, -0.1712], [0.0688, -0.4851, -0.0069], [0.1391, 0.0209, -0.1307], [0.2325, -0.0569, 0.0004], [0.0798, 0.3165, 0.1681], [-0.2989, 0.2732, -0.0374], [-0.2441, 0.3035, 0.13], [-0.2313, 0.138, 0.0596]]}

CC(=O)CCN(C)C(=O)CC(N)=O

Bonds of each atom but hydrogen, with their lengths:
C1: C2 0.1502, H14 0.1091, H15 0.1090, H16 0.1085
C2: C1 0.1502, O3 0.1213, C4 0.1514
O3: C2 0.1213
C4: C2 0.1514, C5 0.1521, H17 0.1091, H18 0.1096
C5: C4 0.1521, N6 0.1462, H19 0.1086, H20 0.1089
N6: C5 0.1462, C7 0.1461, C8 0.1348
C7: N6 0.1461, H21 0.1084, H22 0.1088, H23 0.1086
C8: N6 0.1348, O9 0.1230, C10 0.1519
O9: C8 0.1230
C10: C8 0.1519, C11 0.1524, H24 0.1083, H25 0.1089
C11: C10 0.1524, N12 0.1353, O13 0.1219
N12: C11 0.1353, H26 0.1004, H27 0.1009
O13: C11 0.1219

Angles: C1–C2–O3 123°, C1–C2–C4 116°, O3–C2–C4 121°, C2–C4–C5 113°, C4–C5–N6 114°, C5–N6–C7 120°, C5–N6–C8 124°, C7–N6–C8 116°, N6–C8–O9 122°, N6–C8–C10 119°, O9–C8–C10 119°, C8–C10–C11 110°, C10–C11–N12 114°, C10–C11–O13 122°, N12–C11–O13 124°

{"atoms": ["C", "C", "O", "C", "C", "N", "C", "C", "O", "C", "C", "N", "O", "H", "H", "H", "H", "H", "H", "H", "H", "H", "H", "H", "H", "H", "H"],
 "positions": [[0.1177, 0.1997, 0.2103], [0.1351, 0.0581, 0.1634], [0.2422, 0.014, 0.1274], [0.0105, -0.0279, 0.1642], [0.0243, -0.1541, 0.0804], [0.0473, -0.1294, -0.0618], [0.1796, -0.1536, -0.1189], [-0.0457, -0.0806, -0.1463], [-0.0202, -0.0568, -0.2643], [-0.1851, -0.0507, -0.094], [-0.2075, 0.1, -0.0894], [-0.1953, 0.1613, -0.2094], [-0.2355, 0.1577, 0.0143], [0.0505, 0.2519, 0.142], [0.0701, 0.2012, 0.3084], [0.2137, 0.25, 0.2145], [-0.0751, 0.0326, 0.1339], [-0.0084, -0.056, 0.2684], [0.1097, -0.2111, 0.1158], [-0.0639, -0.2166, 0.0933], [0.2383, -0.2106, -0.0478], [0.2308, -0.0597, -0.139], [0.1692, -0.2081, -0.2122], [-0.2063, -0.0903, 0.0045], [-0.2543, -0.0941, -0.166], [-0.1955, 0.2617, -0.2096], [-0.1463, 0.1115, -0.2822]]}

Cc1ccc(/C=C\C(=O)CS(C)(=O)=O)cc1

Bonds of each atom but hydrogen, with their lengths:
C1: C2 0.1502, H17 0.1089, H18 0.1087, H19 0.1090
C2: C1 0.1502, C3 0.1395, C16 0.1395
C3: C2 0.1395, C4 0.1388, H20 0.1081
C4: C3 0.1388, C5 0.1396, H21 0.1081
C5: C4 0.1396, C6 0.1464, C15 0.1398
C6: C5 0.1464, C7 0.1345, H22 0.1085
C7: C6 0.1345, C8 0.1480, H23 0.1082
C8: C7 0.1480, O9 0.1217, C10 0.1521
O9: C8 0.1217
C10: C8 0.1521, S11 0.1789, H24 0.1087, H25 0.1092
S11: C10 0.1789, C12 0.1762, O13 0.1433, O14 0.1434
C12: S11 0.1762, H26 0.1086, H27 0.1087, H28 0.1085
O13: S11 0.1433
O14: S11 0.1434
C15: C5 0.1398, C16 0.1388, H29 0.1083
C16: C2 0.1395, C15 0.1388, H30 0.1082

Angles: C1–C2–C3 121°, C1–C2–C16 121°, C3–C2–C16 118°, C2–C3–C4 121°, C3–C4–C5 121°, C4–C5–C6 122°, C4–C5–C15 119°, C6–C5–C15 120°, C5–C6–C7 128°, C6–C7–C8 130°, C7–C8–O9 120°, C7–C8–C10 120°, O9–C8–C10 120°, C8–C10–S11 115°, C10–S11–C12 105°, C10–S11–O13 106°, C10–S11–O14 109°, C12–S11–O13 108°, C12–S11–O14 108°, O13–S11–O14 120°, C5–C15–C16 121°, C2–C16–C15 121°

{"atoms": ["C", "C", "C", "C", "C", "C", "C", "C", "O", "C", "S", "C", "O", "O", "C", "C", "H", "H", "H", "H", "H", "H", "H", "H", "H", "H", "H", "H", "H", "H"],
 "positions": [[0.4023, -0.0236, 0.1342], [0.2648, -0.0756, 0.1033], [0.1515, -0.0034, 0.1408], [0.0241, -0.0517, 0.1143], [0.0066, -0.1728, 0.047], [-0.1265, -0.2243, 0.0144], [-0.2359, -0.1557, -0.0234], [-0.2503, -0.0123, -0.0569], [-0.3567, 0.0439, -0.0388], [-0.1387, 0.0594, -0.1314], [-0.1086, 0.2278, -0.0791], [-0.2506, 0.3179, -0.1316], [0.004, 0.2728, -0.1555], [-0.1036, 0.2313, 0.0642], [0.1199, -0.247, 0.0123], [0.247, -0.1982, 0.0391], [0.4769, -0.0691, 0.0692], [0.4068, 0.0843, 0.1214], [0.4297, -0.0458, 0.2373], [0.1624, 0.0919, 0.1907], [-0.0618, 0.0059, 0.1459], [-0.1386, -0.3316, 0.0253], [-0.3298, -0.2089, -0.0312], [-0.042, 0.0104, -0.123], [-0.1661, 0.064, -0.237], [-0.258, 0.312, -0.2398], [-0.2324, 0.4204, -0.1004], [-0.3382, 0.2761, -0.083], [0.1081, -0.3422, -0.038], [0.3337, -0.2559, 0.0097]]}

O=C[C@@H]1C(=O)N[C@H]1c1ccc(C(F)(F)F)cc1

Bonds of each atom but hydrogen, with their lengths:
O1: C2 0.1206
C2: O1 0.1206, C3 0.1500, H18 0.1101
C3: C2 0.1500, C4 0.1552, C7 0.1550, H19 0.1090
C4: C3 0.1552, O5 0.1198, N6 0.1366
O5: C4 0.1198
N6: C4 0.1366, C7 0.1469, H20 0.1007
C7: C3 0.1550, N6 0.1469, C8 0.1500, H21 0.1089
C8: C7 0.1500, C9 0.1392, C17 0.1395
C9: C8 0.1392, C10 0.1389, H22 0.1082
C10: C9 0.1389, C11 0.1390, H23 0.1080
C11: C10 0.1390, C12 0.1499, C16 0.1391
C12: C11 0.1499, F13 0.1341, F14 0.1336, F15 0.1337
F13: C12 0.1341
F14: C12 0.1336
F15: C12 0.1337
C16: C11 0.1391, C17 0.1388, H24 0.1080
C17: C8 0.1395, C16 0.1388, H25 0.1083

Angles: O1–C2–C3 124°, C2–C3–C4 114°, C2–C3–C7 117°, C4–C3–C7 86°, C3–C4–O5 135°, C3–C4–N6 91°, O5–C4–N6 134°, C4–N6–C7 96°, C3–C7–N6 87°, C3–C7–C8 116°, N6–C7–C8 116°, C7–C8–C9 122°, C7–C8–C17 119°, C9–C8–C17 119°, C8–C9–C10 120°, C9–C10–C11 120°, C10–C11–C12 120°, C10–C11–C16 120°, C12–C11–C16 119°, C11–C12–F13 112°, C11–C12–F14 112°, C11–C12–F15 112°, F13–C12–F14 107°, F13–C12–F15 107°, F14–C12–F15 107°, C11–C16–C17 120°, C8–C17–C16 121°

{"atoms": ["O", "C", "C", "C", "O", "N", "C", "C", "C", "C", "C", "C", "F", "F", "F", "C", "C", "H", "H", "H", "H", "H", "H", "H", "H"],
 "positions": [[0.2958, -0.0617, 0.2779], [0.2636, 0.0532, 0.2601], [0.1346, 0.0946, 0.1957], [0.0303, 0.152, 0.2953], [0.0283, 0.2423, 0.374], [-0.0595, 0.0554, 0.2598], [0.0301, -0.0166, 0.1684], [-0.0167, -0.0307, 0.0266], [-0.1101, 0.0566, -0.0284], [-0.1475, 0.0448, -0.1617], [-0.0909, -0.0546, -0.2406], [-0.1344, -0.0713, -0.3831], [-0.2348, -0.1596, -0.394], [-0.1779, 0.0435, -0.4359], [-0.035, -0.116, -0.4606], [0.0023, -0.1427, -0.1867], [0.0389, -0.1306, -0.0534], [0.3282, 0.1362, 0.2928], [0.1531, 0.162, 0.1121], [-0.1456, 0.0276, 0.3039], [0.0638, -0.1123, 0.208], [-0.1541, 0.1338, 0.0333], [-0.22, 0.1127, -0.2041], [0.0458, -0.2199, -0.2484], [0.1113, -0.1989, -0.0108]]}

COC[C@@H]1C[C@@H]1/C=C\c1ccc(Cl)cc1

Bonds of each atom but hydrogen, with their lengths:
C1: O2 0.1409, H16 0.1085, H17 0.1095, H18 0.1094
O2: C1 0.1409, C3 0.1412
C3: O2 0.1412, C4 0.1493, H19 0.1096, H20 0.1098
C4: C3 0.1493, C5 0.1498, C6 0.1513, H21 0.1081
C5: C4 0.1498, C6 0.1506, H22 0.1079, H23 0.1083
C6: C4 0.1513, C5 0.1506, C7 0.1480, H24 0.1081
C7: C6 0.1480, C8 0.1341, H25 0.1085
C8: C7 0.1341, C9 0.1472, H26 0.1084
C9: C8 0.1472, C10 0.1397, C15 0.1398
C10: C9 0.1397, C11 0.1389, H27 0.1082
C11: C10 0.1389, C12 0.1388, H28 0.1081
C12: C11 0.1388, Cl13 0.1733, C14 0.1388
Cl13: C12 0.1733
C14: C12 0.1388, C15 0.1388, H29 0.1080
C15: C9 0.1398, C14 0.1388, H30 0.1083

Angles: C1–O2–C3 112°, O2–C3–C4 108°, C3–C4–C5 121°, C3–C4–C6 120°, C5–C4–C6 60°, C4–C5–C6 61°, C4–C6–C5 59°, C4–C6–C7 121°, C5–C6–C7 119°, C6–C7–C8 126°, C7–C8–C9 126°, C8–C9–C10 122°, C8–C9–C15 120°, C10–C9–C15 119°, C9–C10–C11 121°, C10–C11–C12 119°, C11–C12–Cl13 119°, C11–C12–C14 121°, Cl13–C12–C14 119°, C12–C14–C15 119°, C9–C15–C14 121°

{"atoms": ["C", "O", "C", "C", "C", "C", "C", "C", "C", "C", "C", "C", "Cl", "C", "C", "H", "H", "H", "H", "H", "H", "H", "H", "H", "H", "H", "H", "H", "H", "H"],
 "positions": [[-0.1014, -0.0608, -0.3397], [-0.0198, 0.0002, -0.2424], [0.1099, -0.0557, -0.2409], [0.1888, 0.0128, -0.1342], [0.3019, -0.0579, -0.066], [0.1745, -0.0315, 0.0098], [0.0879, -0.1457, 0.0466], [-0.0235, -0.1385, 0.1209], [-0.0856, -0.0149, 0.1712], [-0.0937, 0.1002, 0.0924], [-0.1522, 0.2162, 0.1416], [-0.2035, 0.2171, 0.2706], [-0.2755, 0.362, 0.3328], [-0.199, 0.1035, 0.3502], [-0.1408, -0.0119, 0.2996], [-0.1984, -0.0124, -0.336], [-0.0589, -0.0488, -0.4399], [-0.1135, -0.1676, -0.3194], [0.1041, -0.1634, -0.2216], [0.1572, -0.042, -0.339], [0.2001, 0.1193, -0.1489], [0.39, -0.001, -0.0407], [0.3206, -0.1607, -0.0944], [0.1766, 0.049, 0.0819], [0.1205, -0.2441, 0.0147], [-0.0722, -0.2312, 0.1488], [-0.057, 0.0977, -0.0094], [-0.159, 0.305, 0.0804], [-0.2404, 0.1058, 0.4499], [-0.137, -0.1009, 0.3612]]}